Vibrations (computed, gas phase, harmonic)

Nc1ccc([C@H]2O[C@@H]2Br)cc1, C8H8BrNO:

Harmonic vibrations (cm^-1): 47, 59, 114, 167, 218, 289, 302, 352, 399, 416, 417, 518, 562, 605, 648, 696, 753, 787, 814, 832, 849, 867, 950, 962, 976, 1032, 1088, 1100, 1137, 1145, 1195, 1233, 1269, 1282, 1312, 1336, 1357, 1437, 1482, 1565, 1635, 1658, 1677, 3152, 3171, 3172, 3174, 3187, 3195, 3574, 3678
Zero-point energy: 91.3 kcal/mol
Entropy at 298.15 K (vibrations below 60 cm^-1 counted as 60): 424.0 J/(mol K)
Rotational constants (GHz): 3.164, 0.276, 0.266

Nc1ccc([C@H]2O[C@H]2C=O)cc1, C9H9NO2:

Harmonic vibrations (cm^-1): 36, 57, 105, 166, 182, 287, 304, 311, 362, 389, 414, 452, 502, 550, 577, 612, 649, 727, 758, 833, 842, 847, 888, 902, 956, 981, 1006, 1033, 1043, 1092, 1111, 1144, 1182, 1195, 1213, 1269, 1309, 1328, 1346, 1355, 1409, 1449, 1475, 1564, 1633, 1659, 1677, 1774, 2982, 3122, 3166, 3169, 3176, 3186, 3202, 3571, 3674
Zero-point energy: 103.2 kcal/mol
Entropy at 298.15 K (vibrations below 60 cm^-1 counted as 60): 426.6 J/(mol K)
Rotational constants (GHz): 1.983, 0.513, 0.491

Nc1ccc([C@H]2O[C@@H]2C=O)cc1, C9H9NO2:

Harmonic vibrations (cm^-1): 42, 61, 105, 146, 193, 260, 287, 321, 332, 403, 416, 447, 510, 542, 568, 611, 648, 736, 780, 830, 842, 848, 875, 901, 954, 977, 1012, 1032, 1088, 1100, 1111, 1144, 1168, 1195, 1217, 1260, 1305, 1311, 1338, 1357, 1401, 1451, 1486, 1565, 1636, 1658, 1677, 1780, 2940, 3122, 3165, 3170, 3176, 3187, 3196, 3573, 3677
Zero-point energy: 103.1 kcal/mol
Entropy at 298.15 K (vibrations below 60 cm^-1 counted as 60): 428.6 J/(mol K)
Rotational constants (GHz): 2.871, 0.411, 0.397

Nc1ccc([C@H]2O[C@H]2F)cc1, C8H8FNO:

Harmonic vibrations (cm^-1): 47, 90, 151, 198, 284, 304, 362, 399, 416, 460, 513, 563, 617, 629, 648, 738, 756, 825, 829, 849, 856, 930, 953, 978, 1034, 1079, 1094, 1146, 1153, 1173, 1199, 1236, 1288, 1310, 1338, 1358, 1388, 1455, 1492, 1566, 1635, 1658, 1677, 3137, 3168, 3173, 3176, 3185, 3216, 3570, 3673
Zero-point energy: 92.9 kcal/mol
Entropy at 298.15 K (vibrations below 60 cm^-1 counted as 60): 398.4 J/(mol K)
Rotational constants (GHz): 2.975, 0.618, 0.563

Nc1ccc([C@H]2O[C@@H]2F)cc1, C8H8FNO:

Harmonic vibrations (cm^-1): 51, 79, 142, 199, 287, 307, 339, 392, 415, 418, 515, 555, 584, 617, 648, 732, 791, 825, 833, 844, 879, 954, 976, 980, 1032, 1063, 1092, 1145, 1152, 1173, 1196, 1243, 1278, 1310, 1326, 1357, 1365, 1459, 1497, 1566, 1635, 1659, 1677, 3152, 3169, 3171, 3175, 3187, 3196, 3571, 3674
Zero-point energy: 92.8 kcal/mol
Entropy at 298.15 K (vibrations below 60 cm^-1 counted as 60): 401.5 J/(mol K)
Rotational constants (GHz): 3.740, 0.521, 0.484